## Enthalpies of isomers of C8H14F3N (calculated, isolated molecules, 298.15 K, ±0.01 eV)

isomer: ΔH relative to the lowest isomer listed (eV)
CC(C)(C)C/C=N\CC(F)(F)F: 0.137
CC(C)(C)C/C=N/CC(F)(F)F: 0.000